Electron affinities of radicals, calculated (isolated molecules, 298.15 K, from a machine-learned potential, ±0.02 eV):

| radical | anion | electron affinity (eV) |
| --- | --- | --- |
| [CH2]C(=O)NC(C)(O)O | [CH2-]C(=O)NC(C)(O)O | 2.204 |
| CC(=O)NC(C)([O])O | CC(=O)NC(C)([O-])O | 3.212 |
| [CH2]C(=O)NCC(O)(O)C#N | [CH2-]C(=O)NCC(O)(O)C#N | 2.593 |
| CC(=O)[N]CC(O)(O)C#N | CC(=O)[N-]CC(O)(O)C#N | 3.917 |
| CC(=O)NCC([O])(O)C#N | CC(=O)NCC([O-])(O)C#N | 3.857 |
| [CH2]C(=O)NCC(O)(O)CO | [CH2-]C(=O)NCC(O)(O)CO | 2.278 |
| CC(=O)[N]CC(O)(O)CO | CC(=O)[N-]CC(O)(O)CO | 3.374 |
| CC(=O)NCC([O])(O)CO | CC(=O)NCC([O-])(O)CO | 3.344 |
| CC(=O)NCC(O)(O)C[O] | CC(=O)NCC(O)(O)C[O-] | 2.927 |
| [CH2]C(=O)NCC(O)(O)c1ccco1 | [CH2-]C(=O)NCC(O)(O)c1ccco1 | 2.201 |
| CC(=O)[N]CC(O)(O)c1ccco1 | CC(=O)[N-]CC(O)(O)c1ccco1 | 3.325 |
| CC(=O)NCC([O])(O)c1ccco1 | CC(=O)NCC([O-])(O)c1ccco1 | 3.184 |
| [CH2]C(=O)OC(C)(O)O | [CH2-]C(=O)OC(C)(O)O | 2.419 |
| [CH2]C(=O)OCC(O)(O)N(C)C | [CH2-]C(=O)OCC(O)(O)N(C)C | 2.438 |
| CC(=O)OCC([O])(O)N(C)C | CC(=O)OCC([O-])(O)N(C)C | 2.758 |
| [CH2]C(=O)OCC(O)(O)OC(F)(F)F | [CH2-]C(=O)OCC(O)(O)OC(F)(F)F | 2.768 |
| CC(C)(C)C(C)([O])O | CC(C)(C)C(C)([O-])O | 2.533 |